# Electron affinities of radicals (computed, gas phase, 298.15 K, ±0.5 kcal/mol)

radical: anion | electron affinity (kcal/mol)
- COc1ccc(C[O])s1: COc1ccc(C[O-])s1 | 50.5
- N#C[CH]NCC1CC1: N#C[CH-]NCC1CC1 | 22.8
- N#CC[N]CC1CC1: N#CC[N-]CC1CC1 | 38.5